Reaction energies (computed, gas phase, 298.15 K, ±3 kJ/mol)

reaction: type | reaction enthalpy (kJ/mol)
Sc1ccc2nc(Br)[nH]c2c1 + hydrogen chloride, Cl → Sc1ccc2nc(Cl)[nH]c2c1 + hydrogen bromide, Br: exchange of bromine for chlorine | 2.8
Sc1ccc2nc(Br)[nH]c2c1 + nitric acid, O[N+](=O)[O-] → O=[N+]([O-])c1cc(S)cc2[nH]c(Br)nc12 + water, O: nitration of the aromatic ring with nitric acid | -102.0
Sc1ccc2nc(Br)[nH]c2c1 + chlorine, ClCl → Sc1cc(Cl)c2nc(Br)[nH]c2c1 + hydrogen chloride, Cl: chlorination of the aromatic ring | -115.5
Sc1ccc2nc(Br)[nH]c2c1 + chlorine, ClCl → Sc1ccc2nc(Br)[nH]c2c1Cl + hydrogen chloride, Cl: chlorination of the aromatic ring | -123.4
Sc1ccc2nc(Cc3ccccc3)[nH]c2c1 + chlorine, ClCl → Sc1ccc2nc(C(Cl)c3ccccc3)[nH]c2c1 + hydrogen chloride, Cl: chlorination of a saturated carbon | -111.1
Sc1ccc2nc(Cc3ccccc3)[nH]c2c1 + nitric acid, O[N+](=O)[O-] → O=[N+]([O-])c1cccc(Cc2nc3ccc(S)cc3[nH]2)c1 + water, O: nitration of the aromatic ring with nitric acid | -124.8
Sc1ccc2nc(Cc3ccccc3)[nH]c2c1 + chlorine, ClCl → Sc1ccc2nc(Cc3ccccc3Cl)[nH]c2c1 + hydrogen chloride, Cl: chlorination of the aromatic ring | -126.9
Sc1ccc2nc(Cc3ccccc3)[nH]c2c1 + chlorine, ClCl → Sc1ccc2nc(Cc3ccccc3)[nH]c2c1Cl + hydrogen chloride, Cl: chlorination of the aromatic ring | -125.2
Sc1ccc2nc(S)[nH]c2c1 + nitric acid, O[N+](=O)[O-] → O=[N+]([O-])c1cc(S)cc2[nH]c(S)nc12 + water, O: nitration of the aromatic ring with nitric acid | -105.9
Sc1ccc2nc(S)[nH]c2c1 + nitric acid, O[N+](=O)[O-] → O=[N+]([O-])c1cc2nc(S)[nH]c2cc1S + water, O: nitration of the aromatic ring with nitric acid | -113.8
Sc1ccc2nc(S)[nH]c2c1 + chlorine, ClCl → Sc1nc2ccc(S)c(Cl)c2[nH]1 + hydrogen chloride, Cl: chlorination of the aromatic ring | -124.2
Sc1ccc2nc(S)[nH]c2c1 + chlorine, ClCl → Sc1nc2cc(Cl)c(S)cc2[nH]1 + hydrogen chloride, Cl: chlorination of the aromatic ring | -119.2
Sc1ccc2nc[nH]c2c1 + nitric acid, O[N+](=O)[O-] → O=[N+]([O-])c1nc2ccc(S)cc2[nH]1 + water, O: nitration of the aromatic ring with nitric acid | -107.1
Sc1ccc2nc[nH]c2c1 + chlorine, ClCl → Sc1cc2[nH]cnc2cc1Cl + hydrogen chloride, Cl: chlorination of the aromatic ring | -119.1
Sc1ccc2nc[nH]c2c1 + nitric acid, O[N+](=O)[O-] → O=[N+]([O-])c1c(S)ccc2nc[nH]c12 + water, O: nitration of the aromatic ring with nitric acid | -131.7
Sc1ccc2nc[nH]c2c1 + chlorine, ClCl → Sc1ccc2nc[nH]c2c1Cl + hydrogen chloride, Cl: chlorination of the aromatic ring | -124.9
Sc1nc2ccc(Br)cc2[nH]1 + nitric acid, O[N+](=O)[O-] → O=[N+]([O-])c1c(Br)ccc2nc(S)[nH]c12 + water, O: nitration of the aromatic ring with nitric acid | -106.5
Sc1nc2ccc(Br)cc2[nH]1 + hydrogen chloride, Cl → Sc1nc2ccc(Cl)cc2[nH]1 + hydrogen bromide, Br: exchange of bromine for chlorine | 4.8
Sc1nc2ccc(Br)cc2[nH]1 + chlorine, ClCl → Sc1nc2cc(Cl)c(Br)cc2[nH]1 + hydrogen chloride, Cl: chlorination of the aromatic ring | -110.7
Sc1nc2ccc(Br)cc2[nH]1 + nitric acid, O[N+](=O)[O-] → O=[N+]([O-])c1cc(Br)cc2[nH]c(S)nc12 + water, O: nitration of the aromatic ring with nitric acid | -102.6
Sc1nc2ccc(C3CC3)cc2[nH]1 + chlorine, ClCl → Sc1nc2ccc(C3CC3Cl)cc2[nH]1 + hydrogen chloride, Cl: chlorination of a saturated carbon | -116.6
Sc1nc2ccc(C3CC3)cc2[nH]1 + hydrogen, [H][H] → CC(C)c1ccc2nc(S)[nH]c2c1: opening of the three-membered ring with hydrogen | -153.7
Sc1nc2ccc(C3CC3)cc2[nH]1 + nitric acid, O[N+](=O)[O-] → O=[N+]([O-])c1cc2nc(S)[nH]c2cc1C1CC1 + water, O: nitration of the aromatic ring with nitric acid | -117.7
Sc1nc2ccc(C3CC3)cc2[nH]1 + hydrogen, [H][H] → CCCc1ccc2nc(S)[nH]c2c1: opening of the three-membered ring with hydrogen | -150.1
Sc1nc2ccc(Cc3ccccc3)cc2[nH]1 + chlorine, ClCl → Sc1nc2ccc(C(Cl)c3ccccc3)cc2[nH]1 + hydrogen chloride, Cl: chlorination of a saturated carbon | -119.2
Sc1nc2ccc(Cc3ccccc3)cc2[nH]1 + nitric acid, O[N+](=O)[O-] → O=[N+]([O-])c1cc2nc(S)[nH]c2cc1Cc1ccccc1 + water, O: nitration of the aromatic ring with nitric acid | -120.2
Sc1nc2ccc(Cc3ccccc3)cc2[nH]1 + chlorine, ClCl → Sc1nc2ccc(Cc3ccccc3)c(Cl)c2[nH]1 + hydrogen chloride, Cl: chlorination of the aromatic ring | -127.2
Sc1nc2ccc(Cc3ccccc3)cc2[nH]1 + nitric acid, O[N+](=O)[O-] → O=[N+]([O-])c1ccc(Cc2ccc3nc(S)[nH]c3c2)cc1 + water, O: nitration of the aromatic ring with nitric acid | -129.9
Sc1nc2ccccc2[nH]1 + nitric acid, O[N+](=O)[O-] → O=[N+]([O-])c1cccc2nc(S)[nH]c12 + water, O: nitration of the aromatic ring with nitric acid | -139.5
Sc1nc2ccccc2[nH]1 + chlorine, ClCl → Sc1nc2c(Cl)cccc2[nH]1 + hydrogen chloride, Cl: chlorination of the aromatic ring | -118.2
Sc1nc2ccccc2[nH]1 + chlorine, ClCl → Sc1nc2cccc(Cl)c2[nH]1 + hydrogen chloride, Cl: chlorination of the aromatic ring | -124.7
Sc1nc2ccccc2[nH]1 + nitric acid, O[N+](=O)[O-] → O=[N+]([O-])c1ccc2nc(S)[nH]c2c1 + water, O: nitration of the aromatic ring with nitric acid | -131.0